Computed reaction energies (isolated molecules, 298.15 K, ±0.03 eV)

reaction: type | ΔH (eV) | Gibbs energy of reaction (eV)
- CCC(=O)C=CCO + bromine (BrBr) -> CCC(=O)C(Br)C(Br)CO: addition of bromine to the C=C bond | -1.089 | -0.567
- CCC(=O)C=CCO + water (O) -> CCC(=O)C(O)CCO: addition of water to the C=C bond | -0.537 | -0.009